Electron affinities of radicals (computed, isolated molecules, 298.15 K, ±2 kJ/mol)

{"radical": "[CH2]C(=O)Nc1cc(Cl)on1", "anion": "[CH2-]C(=O)Nc1cc(Cl)on1", "electron_affinity_kj_per_mol": 222.3}
{"radical": "CC(=O)[N]c1cc(Cl)on1", "anion": "CC(=O)[N-]c1cc(Cl)on1", "electron_affinity_kj_per_mol": 324.5}
{"radical": "[CH2]C(=O)Nc1cc(F)no1", "anion": "[CH2-]C(=O)Nc1cc(F)no1", "electron_affinity_kj_per_mol": 239.1}
{"radical": "CC(=O)[N]c1cc(F)no1", "anion": "CC(=O)[N-]c1cc(F)no1", "electron_affinity_kj_per_mol": 327.4}